**Calculated enthalpies of isomers of C8H10O (gas phase, 298.15 K, from a machine-learned potential, ±0.19 kcal/mol)**

isomer	ΔH relative to the lowest isomer listed (kcal/mol)
C=C(C)/C=C/C(=C)C=O	0.0
C=C(C)/C=C\C(=C)C=O	5.9